**Enthalpies of isomers, computed (gas phase, 298.15 K)**

C6H9NO (±0.8 kJ/mol)

isomer	ΔH relative to the lowest isomer listed (kJ/mol)
C=CC[C@H]1N[C@@H]1C=O	0.0
C=CC[C@H]1N[C@H]1C=O	5.9

C7H9NO3 (±2 kJ/mol)

isomer	ΔH relative to the lowest isomer listed (kJ/mol)
O=C/C=N/OC(=O)CC1CC1	0.0
C=C/C=N/OC(=O)C[C@H]1CO1	46.9
C#CCC(=O)O/N=C/CCO	61.0
C#CCCC(=O)O/N=C/CO	62.1
C#C/C=N\OC(=O)CCOC	112.9